# Geometry and vibrations (calculated, gas phase, Å, at the energy minimum)

## CC(=O)[C@H]1c2cccnc2CC[C@@]1(F)Cl, C11H11ClFNO

26
CC(=O)[C@H]1c2cccnc2CC[C@@]1(F)Cl C11H11ClFNO
C 2.0374 -0.6324 2.4002
C 0.8139 -0.7812 1.5440
O 0.2411 -1.8344 1.3961
C 0.3317 0.4879 0.8153
C 0.3108 0.2343 -0.6738
C 1.5056 0.2258 -1.3879
C 1.4887 -0.0691 -2.7400
C 0.2611 -0.3450 -3.3315
N -0.8939 -0.3247 -2.6706
C -0.8732 -0.0397 -1.3619
C -2.2184 0.0410 -0.6939
C -2.1554 0.0165 0.8297
C -1.0440 0.9148 1.3093
F -1.2679 2.1911 0.8515
Cl -1.0396 1.0106 3.0959
H 2.2723 -1.5757 2.8826
H 1.8696 0.1467 3.1438
H 2.8759 -0.3132 1.7783
H 1.0167 1.3067 1.0406
H 2.4384 0.4512 -0.8855
H 2.3964 -0.0858 -3.3245
H 0.2010 -0.5872 -4.3846
H -2.8349 -0.7774 -1.0604
H -2.6918 0.9658 -1.0291
H -1.9493 -0.9881 1.1927
H -3.0922 0.3614 1.2637

Vibrational wavenumbers, cm⁻¹: 53, 60, 80, 127, 157, 169, 197, 215, 269, 288, 314, 335, 354, 415, 444, 463, 506, 522, 562, 586, 618, 650, 722, 761, 783, 808, 865, 901, 916, 954, 965, 985, 992, 1000, 1030, 1056, 1076, 1106, 1134, 1178, 1190, 1208, 1227, 1251, 1275, 1276, 1293, 1324, 1354, 1376, 1394, 1396, 1470, 1472, 1482, 1486, 1488, 1493, 1622, 1637, 1781, 3039, 3054, 3072, 3081, 3112, 3112, 3141, 3167, 3169, 3177, 3212
Zero-point energy: 126.4 kcal/mol
Entropy at 298.15 K (vibrations below 60 cm^-1 counted as 60): 477.9 J/(mol K)
Rotational constants (GHz): 0.911, 0.455, 0.369

## C=CN1CCC(C=O)CC1, C8H13NO

23
C=CN1CCC(C=O)CC1 C8H13NO
C -3.1196 -1.3667 -0.4268
C -2.4895 -0.2826 0.0442
N -1.1443 0.0415 -0.0839
C -0.2868 -0.9750 -0.6648
C 1.0813 -0.4081 -1.0079
C 1.7139 0.2577 0.2001
C 3.0529 0.8728 -0.1026
O 3.5984 0.8377 -1.1783
C 0.7681 1.3170 0.7688
C -0.5760 0.6886 1.0897
H -2.6139 -2.1672 -0.9436
H -4.1882 -1.4426 -0.3059
H -3.0572 0.4748 0.5720
H -0.7651 -1.3416 -1.5712
H -0.1843 -1.8305 0.0222
H 1.7247 -1.2018 -1.3866
H 0.9800 0.3298 -1.8050
H 1.8895 -0.4866 0.9893
H 3.5304 1.3949 0.7489
H 1.1864 1.7661 1.6716
H 0.6278 2.1098 0.0307
H -0.4495 -0.0365 1.9092
H -1.2790 1.4485 1.4301

Vibrational wavenumbers, cm⁻¹: 62, 89, 153, 174, 218, 264, 283, 318, 347, 414, 472, 515, 585, 700, 718, 772, 804, 827, 831, 940, 958, 978, 998, 1008, 1009, 1073, 1094, 1142, 1153, 1178, 1201, 1241, 1285, 1302, 1314, 1323, 1342, 1370, 1382, 1390, 1409, 1426, 1431, 1467, 1480, 1494, 1501, 1511, 1682, 1780, 2905, 2938, 2940, 2986, 3036, 3057, 3084, 3088, 3098, 3108, 3161, 3178, 3266
Zero-point energy: 126.2 kcal/mol
Entropy at 298.15 K (vibrations below 60 cm^-1 counted as 60): 403.9 J/(mol K)
Rotational constants (GHz): 3.591, 0.719, 0.627

## C[Si](C)(C)c1ccnc(-c2ccc(C#N)cc2)n1, C14H15N3Si

33
C[Si](C)(C)c1ccnc(-c2ccc(C#N)cc2)n1 C14H15N3Si
C -0.9690 -1.4774 4.1256
Si 0.1280 -1.1004 2.6643
C 0.8516 -2.6559 1.9409
C 1.4722 0.1026 3.1278
C -0.9151 -0.2815 1.3146
C -2.2634 0.0518 1.4250
C -2.8678 0.6580 0.3323
N -2.2096 0.9237 -0.7923
C -0.9169 0.5730 -0.8192
C -0.1656 0.8630 -2.0649
C 1.1740 0.4855 -2.1807
C 1.8809 0.7554 -3.3411
C 1.2491 1.4105 -4.4002
C 1.9793 1.6931 -5.6019
N 2.5710 1.9205 -6.5714
C -0.0898 1.7911 -4.2920
C -0.7911 1.5161 -3.1288
N -0.2460 -0.0125 0.1757
H -1.7784 -2.1573 3.8562
H -0.3907 -1.9527 4.9193
H -1.4112 -0.5705 4.5405
H 1.4023 -2.4233 1.0293
H 1.5396 -3.1298 2.6424
H 0.0735 -3.3776 1.6905
H 2.1614 -0.3403 3.8481
H 2.0413 0.3901 2.2434
H 1.0576 1.0088 3.5703
H -2.8233 -0.1522 2.3265
H -3.9127 0.9420 0.3537
H 1.6477 -0.0189 -1.3526
H 2.9168 0.4644 -3.4347
H -0.5694 2.2978 -5.1166
H -1.8267 1.8029 -3.0302

Vibrational wavenumbers, cm⁻¹: 21, 28, 56, 57, 84, 116, 136, 148, 162, 166, 171, 187, 188, 204, 233, 255, 256, 311, 373, 400, 409, 457, 462, 543, 546, 556, 618, 631, 653, 680, 692, 706, 711, 739, 758, 769, 775, 816, 829, 854, 863, 869, 870, 881, 882, 993, 1004, 1005, 1009, 1039, 1095, 1121, 1125, 1192, 1195, 1208, 1217, 1287, 1289, 1296, 1306, 1323, 1343, 1392, 1435, 1456, 1459, 1461, 1464, 1468, 1470, 1478, 1546, 1576, 1597, 1621, 1658, 2279, 3028, 3030, 3032, 3110, 3112, 3114, 3116, 3120, 3122, 3169, 3202, 3204, 3205, 3223, 3225
Zero-point energy: 160.9 kcal/mol
Entropy at 298.15 K (vibrations below 60 cm^-1 counted as 60): 583.2 J/(mol K)
Rotational constants (GHz): 0.871, 0.172, 0.151

## N[C@H](O)C(=O)OCO, C3H7NO4

15
N[C@H](O)C(=O)OCO C3H7NO4
N 2.0143 -0.8238 0.6134
C 0.8704 -0.1757 1.2004
O 0.2915 -0.8317 2.3022
C -0.1644 -0.0558 0.0947
O -0.9632 -0.9396 -0.1308
O -0.0806 1.0744 -0.5917
C -0.9871 1.1469 -1.7161
O -2.3026 1.2339 -1.3205
H 2.7611 -0.8819 1.2914
H 1.7753 -1.7675 0.3355
H 1.1671 0.8136 1.5373
H -0.3081 -1.4985 1.9488
H -0.7940 0.2762 -2.3408
H -0.7193 2.0679 -2.2179
H -2.5604 0.3616 -1.0060

Vibrational wavenumbers, cm⁻¹: 43, 86, 147, 227, 252, 311, 341, 373, 435, 494, 540, 610, 723, 796, 852, 888, 962, 1072, 1089, 1129, 1143, 1185, 1243, 1306, 1331, 1413, 1420, 1456, 1496, 1524, 1665, 1771, 3079, 3131, 3186, 3509, 3602, 3776, 3803
Zero-point energy: 74.9 kcal/mol
Entropy at 298.15 K (vibrations below 60 cm^-1 counted as 60): 379.6 J/(mol K)
Rotational constants (GHz): 4.539, 1.212, 1.094